Bonds broken and formed (calculated, gas phase, 298.15 K, bond dissociation enthalpies in kcal/mol, from a machine-learned potential, ±0.6 kcal/mol)

CCc1cccc(S(=O)(=O)NCSC)c1 + Cl -> CCc1cccc(S(=O)(=O)NCCl)c1 + CS; broken C-S in CCc1cccc(S(=O)(=O)NCSC)c1 69.0, Cl-H in Cl 103.0; formed C-Cl in CCc1cccc(S(=O)(=O)NCCl)c1 80.8, S-H in CS 86.1; ΔH 172.0 - 166.9 = 5.1 kcal/mol

CN(C)CNS(=O)(=O)c1cccc(CO)c1 + C -> CCNS(=O)(=O)c1cccc(CO)c1 + CNC; broken C-N in CN(C)CNS(=O)(=O)c1cccc(CO)c1 77.5, C-H in C 104.7; formed C-C in CCNS(=O)(=O)c1cccc(CO)c1 86.2, N-H in CNC 93.8; ΔH 182.2 - 180.0 = 2.2 kcal/mol

CN(C)CNS(=O)(=O)c1cccc(S)c1 + C -> CS + CN(C)CNS(=O)(=O)c1ccccc1; broken S-C in CN(C)CNS(=O)(=O)c1cccc(S)c1 87.4, C-H in C 104.7; formed S-C in CS 74.4, C-H in CN(C)CNS(=O)(=O)c1ccccc1 113.1; ΔH 192.1 - 187.5 = 4.6 kcal/mol